Reaction enthalpies from bond strengths, calculated (gas phase, 298.15 K, bond dissociation enthalpies in kJ/mol, ±2 kJ/mol)

CN(CCc1ccccc1)N=O + chlorine (ClCl) → hydrogen chloride (Cl) + CN(CCc1cccc(Cl)c1)N=O: ΔH -126 kJ/mol
  broken: H-C in CN(CCc1ccccc1)N=O 472, Cl-Cl in chlorine (ClCl) 242
  formed: H-Cl in hydrogen chloride (Cl) 431, C-Cl in CN(CCc1cccc(Cl)c1)N=O 409